Computed geometry (gas phase, Å, at the energy minimum)

28
C14H10N2O2
H -0.705 0.231 -4.658
H 3.943 -3.873 1.799
C -2.075 1.572 -3.661
H 1.246 -1.614 0.207
C 2.545 -2.062 3.173
H -2.552 1.882 -4.579
C -2.253 2.186 0.012
C -0.403 0.224 -2.551
C -2.491 2.091 -2.462
C 1.114 -0.741 2.195
C -1.022 0.630 -3.705
C 2.493 -2.471 1.873
N 3.140 -3.560 1.277
H 0.405 -0.493 -2.562
C -1.599 1.749 1.129
C -0.815 0.744 -1.300
H -1.842 2.097 2.120
H 3.097 -2.408 4.028
C 0.149 0.361 2.235
N -0.174 0.310 -0.180
H 3.413 -3.369 0.326
H -3.057 2.907 0.081
O 1.708 -1.016 3.385
C 1.558 -1.609 1.235
C -0.557 0.800 0.978
H -3.296 2.813 -2.421
C -1.870 1.688 -1.256
O -0.100 0.931 3.282
SMILES: Nc1coc(C(=O)c2ccc3ccccc3n2)c1

26
C8H17N
H -2.595 -0.626 -0.019
H 1.317 -0.078 -1.374
H -0.109 -3.175 1.008
H 2.885 0.561 -0.689
C -2.053 -1.563 0.093
C -0.204 -0.518 1.219
C -0.383 1.665 -0.096
H -0.319 1.436 2.043
H -0.213 -3.191 -0.764
C 1.099 1.837 -0.300
H -2.388 -2.047 1.026
H 0.907 2.132 -2.486
H -2.320 -2.209 -0.741
H -0.861 2.648 -0.068
H -0.795 1.133 -0.958
H 0.886 -0.491 1.213
H 2.459 2.780 -1.789
H -1.818 0.910 1.323
H 1.618 2.342 0.506
C 1.880 0.774 -1.021
N -0.622 -1.328 0.082
H -0.511 -0.997 2.166
C 0.088 -2.592 0.094
C 1.627 2.102 -1.681
C -0.735 0.908 1.182
H 1.160 -2.411 0.030
SMILES: CN(C)CCCC1CC1

17
C3H10O2SSi
C 1.508 1.930 1.353
Si -2.134 -1.404 -1.297
H -2.270 -2.720 -1.948
O 2.333 0.366 -0.550
H -0.383 1.016 -0.652
H -0.846 0.283 0.903
C -0.388 -1.167 -0.663
H 2.523 2.064 1.721
H 0.313 -1.246 -1.496
S 1.474 0.333 0.598
C -0.205 0.180 0.026
H -3.086 -1.313 -0.171
H -2.457 -0.339 -2.268
H -0.145 -1.969 0.037
O 1.686 -0.649 1.622
H 1.275 2.684 0.607
H 0.803 1.951 2.179
SMILES: CS(=O)(=O)CC[SiH3]

10
C3H4FNO
H 0.234 -1.718 -1.592
H -0.312 -1.372 0.538
O 0.279 -0.793 -1.341
F 1.644 -1.039 0.440
C 0.372 -0.695 0.024
H 0.812 1.373 -0.188
N -2.344 1.452 0.044
H 0.403 0.883 1.463
C 0.149 0.753 0.414
C -1.238 1.155 0.198
SMILES: N#CC[C@@H](O)F

19
C6H11BO
C -0.718 -0.835 1.395
H 1.350 -1.407 1.561
C 0.561 -0.976 2.178
H -2.753 -1.377 1.219
O 1.496 1.936 -2.383
H -1.852 0.118 -0.436
H 0.430 -1.610 3.054
H 0.922 -0.002 2.512
C 0.424 0.881 -0.387
H -1.861 -2.117 2.659
H 1.549 -0.162 -2.713
H 0.500 1.735 0.304
H 0.535 0.799 -3.905
C 0.310 1.400 -1.787
B -0.799 0.051 0.129
H -0.580 1.981 -2.005
C -1.835 -1.479 1.782
H 1.369 0.343 -0.265
C 0.953 0.721 -2.910
SMILES: C=C(C)BC[C@@H]1CO1

17
C6H9ClO
H 1.481 2.292 0.122
H 1.182 -0.704 -0.672
H -1.044 -1.384 -1.152
H -0.826 1.583 -0.324
H -1.238 -0.639 1.693
H -1.646 -2.208 0.968
H -2.871 -1.310 1.891
C -0.472 0.582 -0.550
C 1.828 1.288 -0.088
C 0.835 0.301 -0.460
H -2.040 -0.086 -1.833
Cl 3.895 -0.448 -0.259
C -2.032 -1.212 1.209
C -1.515 -0.418 -0.938
H 3.838 1.851 0.313
O -2.516 -0.566 0.051
C 3.143 1.078 0.028
SMILES: COC/C=C/C=C\Cl